Conformers of C[C@H](COC(F)(F)F)c1ccccc1, calculated (isolated molecules, atoms numbered as in the SMILES, hydrogens last, from a machine-learned potential, ±0.004 eV)

conformer: shape | energy above the lowest (eV)
1: C1-C2-C3-O4 61°; C2-C3-O4-C5 -178°; C3-O4-C5-F6 -59°; C1-C2-C9-C10 57° | 0.000
2: C1-C2-C3-O4 172°; C2-C3-O4-C5 172°; C3-O4-C5-F6 59°; C1-C2-C9-C10 55° | 0.020
3: C1-C2-C3-O4 59°; C2-C3-O4-C5 104°; C3-O4-C5-F6 64°; C1-C2-C9-C10 -129° | 0.027
4: C1-C2-C3-O4 -59°; C2-C3-O4-C5 -175°; C3-O4-C5-F6 62°; C1-C2-C9-C10 50° | 0.029
5: C1-C2-C3-O4 -61°; C2-C3-O4-C5 179°; C3-O4-C5-F6 179°; C1-C2-C9-C10 49° | 0.029